Distorted molecules: computed positions (Å) and forces (eV/Å, ±0.009); atoms in the order of the SMILES, hydrogens last

## ClC[C@H]1N[C@@H]1C1CC1

Energy above the relaxed shape: 0.438 eV

atom,x (Å),y (Å),z (Å),Fx (eV/Å),Fy (eV/Å),Fz (eV/Å)
Cl1,2.472,-0.569,2.422,0.674,0.684,0.266
C2,1.194,-1.570,1.811,-0.581,-2.098,0.348
C3,0.228,-0.900,0.898,-1.019,0.436,-0.019
N4,-0.287,0.477,1.202,0.462,-1.037,-1.239
C5,0.583,0.189,-0.013,1.315,0.683,1.732
C6,-0.055,0.384,-1.293,-0.858,0.665,-1.958
C7,-0.837,1.706,-1.616,0.826,-4.169,-0.837
C8,-1.519,0.355,-1.422,-0.910,0.899,-0.555
H9,0.659,-1.992,2.696,0.339,0.444,-0.649
H10,1.665,-2.444,1.306,-0.294,0.679,0.214
H11,-0.579,-1.571,0.565,0.411,0.280,0.213
H12,0.316,0.891,1.888,0.378,0.166,0.491
H13,1.643,0.542,0.073,-1.073,-0.257,-0.080
H14,0.436,-0.051,-2.152,0.372,0.070,0.062
H15,-0.841,2.367,-0.858,-0.274,2.111,2.325
H16,-0.699,2.045,-2.594,0.036,0.582,-1.187
H17,-2.094,0.283,-0.537,-0.329,-0.086,0.861
H18,-2.042,-0.074,-2.273,0.528,-0.052,0.010

## C=CC[C@H]1C(=O)NC(=O)[C@@H]1C=O

Energy above the relaxed shape: 0.411 eV

atom,x (Å),y (Å),z (Å),Fx (eV/Å),Fy (eV/Å),Fz (eV/Å)
C1,-1.920,-0.749,-2.004,-0.013,0.007,-0.018
C2,-1.158,-1.298,-1.058,0.037,-0.013,-0.009
C3,-1.242,-0.950,0.395,-0.072,0.059,0.032
C4,0.016,-0.244,0.906,-0.426,-0.115,0.120
C5,1.257,-1.111,0.761,-2.305,-0.110,0.677
O6,1.376,-2.273,1.049,0.378,-0.023,-0.097
N7,2.171,-0.283,0.247,7.273,-2.614,-1.054
C8,1.870,0.961,-0.106,-1.820,1.635,-0.089
O9,2.577,1.824,-0.558,0.327,-0.232,-0.012
C10,0.380,1.055,0.197,-0.379,0.432,-0.028
C11,0.074,2.322,0.965,-0.051,-0.108,-0.028
O12,-0.566,2.335,1.986,-0.001,0.033,0.030
H13,-2.679,-0.018,-1.756,0.001,-0.003,-0.002
H14,-1.819,-1.028,-3.043,0.003,-0.001,0.010
H15,-0.413,-2.037,-1.337,-0.011,0.005,0.001
H16,-2.102,-0.304,0.577,0.001,-0.021,-0.008
H17,-1.375,-1.858,0.985,0.004,-0.002,0.006
H18,-0.107,-0.041,1.971,-0.032,0.011,0.030
H19,3.206,-0.650,0.092,-2.902,1.020,0.440
H20,-0.119,1.139,-0.775,-0.026,0.007,0.007
H21,0.479,3.243,0.523,0.016,0.036,-0.006

## O=S(=O)(O)Oc1cccc(CCO)c1

Energy above the relaxed shape: 0.280 eV

atom,x (Å),y (Å),z (Å),Fx (eV/Å),Fy (eV/Å),Fz (eV/Å)
O1,3.915,-0.881,0.675,-0.088,1.507,-2.060
S2,3.715,0.046,-0.437,-0.899,-1.630,2.569
O3,4.651,0.288,-1.448,0.131,-0.019,-0.224
O4,3.326,1.432,0.219,0.291,0.134,-1.032
O5,2.353,-0.355,-1.177,1.397,0.495,-0.573
C6,1.220,-0.569,-0.419,-0.095,-0.158,0.197
C7,1.079,-1.799,0.200,-2.273,1.174,0.987
C8,-0.104,-1.991,0.949,0.483,-0.515,-0.644
C9,-1.098,-1.026,1.005,0.930,0.653,-0.329
C10,-0.884,0.208,0.394,-0.399,1.065,-1.030
C11,-1.990,1.260,0.377,0.744,0.532,0.971
C12,-2.884,1.128,-0.825,-1.327,0.103,-0.182
O13,-3.625,-0.101,-0.841,0.700,0.387,-0.019
C14,0.277,0.449,-0.373,-0.344,-1.439,1.232
H15,3.079,1.290,1.126,-0.156,-0.231,0.686
H16,1.826,-2.526,0.166,1.033,-0.922,-0.156
H17,-0.286,-2.942,1.423,0.142,-0.112,0.107
H18,-2.012,-1.172,1.531,-0.427,-0.247,0.363
H19,-1.546,2.299,0.393,-0.408,-1.058,-0.033
H20,-2.600,1.144,1.291,0.199,0.133,-0.371
H21,-3.663,1.900,-0.821,0.251,-0.049,0.158
H22,-2.332,1.268,-1.745,0.303,-0.150,-0.290
H23,-2.957,-0.784,-0.931,-0.130,-0.291,-0.014
H24,0.490,1.367,-0.863,-0.058,0.638,-0.312

## OCC/C=C\C=N\CCO

Energy above the relaxed shape: 7.580 eV

atom,x (Å),y (Å),z (Å),Fx (eV/Å),Fy (eV/Å),Fz (eV/Å)
O1,0.175,-0.412,-1.889,-1.407,3.810,0.206
C2,0.506,-1.700,-1.799,7.408,1.069,4.828
C3,0.752,-2.097,-0.186,-9.385,-0.271,-4.599
C4,-0.754,-2.010,0.291,-0.458,-9.159,-0.978
C5,-1.531,-1.435,1.180,-0.028,3.594,-0.914
C6,-1.074,-0.090,1.388,-0.337,2.484,1.567
N7,-0.388,0.639,0.529,0.872,0.217,2.716
C8,0.280,1.939,1.030,-5.510,1.401,5.111
C9,0.201,2.908,-0.063,16.873,2.303,6.706
O10,1.363,2.356,-0.739,-0.084,0.372,-2.676
H11,-0.050,0.130,-1.021,0.371,-2.061,-1.052
H12,1.755,-1.790,-1.887,-2.817,-0.108,-1.448
H13,-0.049,-2.253,-2.449,-1.262,-2.271,-1.197
H14,1.048,-3.054,-0.222,1.419,-3.046,0.755
H15,1.133,-1.339,0.261,3.928,4.395,2.479
H16,-1.331,-3.201,0.084,1.814,3.170,-0.039
H17,-2.578,-1.517,1.494,0.528,-1.106,-0.331
H18,-1.521,0.243,2.384,1.342,0.790,-0.935
H19,1.166,1.988,1.668,0.315,-1.090,-0.994
H20,-0.486,2.503,1.918,1.213,-1.876,-1.821
H21,0.679,3.959,0.258,-2.168,-2.050,-0.714
H22,-0.595,2.787,-0.389,-12.802,-0.745,-6.599
H23,1.085,1.659,-1.347,0.171,0.176,-0.070

## C=C[C@H](O/C=C\Br)C(C)=O

Energy above the relaxed shape: 6.492 eV

atom,x (Å),y (Å),z (Å),Fx (eV/Å),Fy (eV/Å),Fz (eV/Å)
C1,-2.375,0.761,0.991,3.125,9.040,0.126
C2,-1.869,-0.322,0.722,2.184,-7.179,-1.876
C3,-0.536,-0.829,0.367,3.477,0.526,5.935
O4,0.311,0.328,0.682,-6.175,2.619,-1.687
C5,1.507,0.341,0.853,11.997,-4.606,1.303
C6,2.693,1.161,0.496,-10.901,-3.577,-0.904
Br7,2.155,2.772,0.071,-0.538,4.309,-1.471
C8,-0.125,-1.402,-0.929,-1.520,3.469,2.494
C9,0.276,-0.350,-1.846,-11.168,-4.468,-6.260
O10,-0.313,-2.554,-0.893,0.348,-4.295,-2.667
H11,-3.336,1.061,1.020,-3.111,0.170,0.705
H12,-1.626,1.629,0.910,-1.342,-0.831,0.402
H13,-2.509,-1.102,0.780,-2.088,-2.840,-0.221
H14,-0.080,-1.723,1.181,-1.682,2.458,-1.908
H15,1.896,-0.810,1.223,-0.593,2.735,-0.603
H16,3.531,1.046,0.918,6.130,-1.312,3.035
H17,0.055,-0.927,-2.968,0.878,1.682,2.709
H18,-0.420,0.533,-1.921,0.574,-1.041,0.806
H19,1.133,-0.070,-1.883,10.407,3.141,0.081

## CP(C)[C@H](Cl)CCCl

Energy above the relaxed shape: 3.936 eV

atom,x (Å),y (Å),z (Å),Fx (eV/Å),Fy (eV/Å),Fz (eV/Å)
C1,1.698,0.114,1.226,-4.361,4.133,11.608
P2,0.357,1.312,0.753,0.626,-0.363,2.831
C3,1.404,2.292,-0.287,-5.258,-6.729,-8.038
C4,-0.493,0.210,-0.306,-1.516,-1.162,-3.104
Cl5,-1.635,1.308,-1.321,0.048,-0.413,0.602
C6,-1.260,-1.007,0.265,0.337,2.657,0.658
C7,-1.873,-1.883,-0.746,-6.830,0.410,0.673
Cl8,-0.812,-2.542,-1.787,3.444,-2.270,-2.646
H9,1.936,-0.493,0.579,3.770,-5.411,-6.981
H10,2.368,0.606,2.050,-0.415,-0.895,-2.402
H11,1.214,-0.739,2.044,0.685,2.267,-1.935
H12,1.904,1.645,-1.076,-0.212,1.191,1.043
H13,1.896,2.738,0.317,7.226,5.257,7.191
H14,0.795,3.018,-0.702,-1.172,1.340,-1.459
H15,0.101,-0.134,-1.157,0.396,-0.124,0.347
H16,-0.546,-1.561,0.815,0.884,-0.744,0.550
H17,-1.931,-0.592,1.019,-0.491,-0.336,-0.247
H18,-2.526,-2.744,-0.197,1.522,2.015,-1.260
H19,-2.627,-1.334,-1.525,1.316,-0.823,2.571